Geometry (computed, gas phase, Å, at the energy minimum)

26
C9H14O3
O 0.0544 1.2053 -0.5443
H -1.4505 2.5700 1.1069
C -0.9754 1.9846 1.8961
H -0.0613 2.9363 4.3176
C 0.7411 -0.8366 -2.5546
C -0.9873 0.5198 1.4856
H 2.4883 -0.6698 -3.7835
H 0.8359 0.1977 -2.2382
C 0.1728 -1.6367 -1.4215
H -2.7381 1.9409 3.2204
H 0.0343 -0.8722 -3.3883
H -2.0103 0.1317 1.4550
H 0.0532 2.3382 1.9670
O 0.1243 -2.9721 -1.6022
H -1.6706 2.8001 5.2164
H -0.7114 -1.8569 0.4417
H 0.6142 -3.1889 -2.4108
C -0.3143 -1.1402 -0.2655
O 1.8564 -2.6421 -3.6466
C -1.1099 2.6685 4.3025
H 2.7025 -3.0497 -3.8385
H -0.4627 -0.0937 2.2230
H 2.7815 -1.4470 -2.2150
C 2.0772 -1.3581 -3.0448
C -1.6838 2.1998 3.1956
C -0.3606 0.2712 0.1260

Structure: C=CCCC(=O)/C=C(/O)CCO

26
C9H14O3
O -1.5028 -3.7869 -2.2699
O -1.7702 -1.5075 -0.6044
H -0.6215 2.3244 2.5083
C 1.2294 1.3483 2.8955
H 0.4358 -3.0626 -2.1237
H 2.9019 0.9235 4.1059
C -0.2599 0.2406 -1.0495
C -0.8664 -1.4773 -2.7937
H 2.6884 2.6906 3.6109
H -1.8039 -3.4272 -1.4307
C -0.3940 0.7666 0.2904
H -0.2292 -3.2939 -3.7414
C 0.3663 2.0241 0.6360
H 0.8918 0.3185 2.8790
H -1.8413 -1.4071 -3.2801
H -0.1191 2.8377 0.0885
H -1.7237 -1.0122 0.2587
H 0.8033 3.3358 2.2754
C -0.4656 -2.9522 -2.7359
C 0.4014 2.3328 2.1291
H -0.1439 -0.9189 -3.3874
H 0.3948 0.7290 -1.7536
H 1.3763 1.9431 0.2292
O -1.1262 0.2246 1.1306
C 2.3322 1.6690 3.5707
C -0.9540 -0.8626 -1.4377

Structure: C=CCCC(=O)/C=C(\O)CCO

31
C13H15NO2
C -0.5149 -1.1171 0.2938
C 0.0568 -4.5247 2.0125
O 0.4937 -0.5270 0.6411
C -1.0024 3.0737 -0.5287
H -0.9009 -3.1545 -0.1904
C -0.7593 -2.5554 0.7139
H -2.7142 1.9429 -1.9871
H 0.4952 -2.4800 2.4396
H 3.1295 4.6115 -0.8997
C 1.2431 3.8653 -0.9184
N 2.1689 4.9022 -0.9651
H -2.0123 3.2707 -0.1917
O -2.8452 1.0950 -1.5533
H -2.4460 -1.1724 -0.7198
H -0.8381 -4.6603 2.6125
H 0.5295 -6.5794 2.0507
C 1.5990 2.5787 -1.3375
C 0.6715 1.5538 -1.3342
C -0.6445 1.7841 -0.9299
H 1.2974 -3.1040 1.0181
H -1.7153 -2.5935 1.2452
H 1.6953 -5.4938 1.1132
C 0.3588 -3.1277 1.5717
H 0.9651 0.5633 -1.6467
H -0.3624 5.0906 -0.1846
C -1.6663 0.7268 -0.9792
C 0.7967 -5.5902 1.7089
C -0.0717 4.1016 -0.5138
H 2.6123 2.3873 -1.6652
C -1.5885 -0.5411 -0.5244
H 1.9691 5.6737 -0.3516

Structure: C=CCCC(=O)/C=C(/O)c1ccc(N)cc1

20
C8H8O4
H 0.6537 1.5060 -3.3801
C -1.1084 -1.5948 -0.4934
C 1.3561 1.0813 1.2732
H -0.7648 2.3850 -2.7985
O 0.7346 -1.5450 2.5298
H -1.9153 -2.2141 -2.0928
H 2.0459 -0.2040 2.4709
C 0.0338 -1.0408 1.6584
C 0.0758 1.7642 -2.4951
H 0.7068 2.3250 -1.8075
C -0.7608 -1.8872 0.7789
H -0.9797 -2.8793 1.1482
C -0.7468 -0.4154 -1.2047
H -0.7154 0.8496 0.8404
C -0.3912 0.5604 -1.8241
C -0.0067 0.4724 1.5645
O 1.5098 1.9876 0.4992
H -0.2980 0.8138 2.5604
O 2.3733 0.5624 1.9639
O -1.8025 -2.5271 -1.1915

Structure: CC#C/C(O)=C\C(=O)CC(=O)O